Calculated enthalpies of isomers (gas phase, 298.15 K, ±1.2 kJ/mol)

C16H16

| isomer | enthalpy above the lowest of these (kJ/mol) |
| --- | --- |
| C(=C\c1ccccc1)/CCc1ccccc1 | 0.0 |
| C(=C/c1ccccc1)/CCc1ccccc1 | 4.3 |

C10H14O2

| isomer | enthalpy above the lowest of these (kJ/mol) |
| --- | --- |
| C#CCCOC(=O)/C=C/C(C)C | 0.0 |
| C#CCCOC(=O)/C=C\C(C)C | 8.0 |

C5H6FNO4

| isomer | enthalpy above the lowest of these (kJ/mol) |
| --- | --- |
| O=C1OC[C@@H](CF)[C@@H]1[N+](=O)[O-] | 0.0 |
| O=C1OC[C@@H](CF)[C@H]1[N+](=O)[O-] | 5.2 |

C5H7NO2

| isomer | enthalpy above the lowest of these (kJ/mol) |
| --- | --- |
| C=CCC(=N)C(=O)O | 0.0 |
| N#C/C=C(/O)CCO | 25.7 |
| Cc1oncc1CO | 113.3 |
| C1COC([C@@H]2CO2)=N1 | 135.5 |
| C=C/C=C(\C)[N+](=O)[O-] | 304.4 |

C13H14Cl2N4O4S

| isomer | enthalpy above the lowest of these (kJ/mol) |
| --- | --- |
| NC(=O)[C@@H]1C[C@@](Cl)(S(=O)(=O)c2ccnnc2)[C@@H]2C[C@@](Cl)(C(N)=O)[C@@H]21 | 0.0 |
| NC(=O)[C@@H]1C[C@](Cl)(S(=O)(=O)c2ccnnc2)[C@@H]2C[C@@](Cl)(C(N)=O)[C@@H]21 | 3.4 |
| NC(=O)[C@@H]1C[C@@](Cl)(S(=O)(=O)c2ccnnc2)[C@@H]2C[C@](Cl)(C(N)=O)[C@@H]21 | 3.9 |
| NC(=O)[C@@H]1C[C@@](Cl)(S(=O)(=O)c2ccnnc2)[C@H]2C[C@](Cl)(C(N)=O)[C@H]12 | 102.2 |

C15H21N3O

| isomer | enthalpy above the lowest of these (kJ/mol) |
| --- | --- |
| N[C@@H]1C[C@@H]2CCC[C@H](NC(=O)c3ccncc3)[C@H]2C1 | 0.0 |
| N[C@@H]1C[C@@H]2CCC[C@@H](NC(=O)c3ccncc3)[C@@H]2C1 | 1.0 |
| N[C@@H]1C[C@@H]2CCC[C@@H](NC(=O)c3ccncc3)[C@H]2C1 | 4.9 |
| N[C@@H]1C[C@@H]2CCC[C@H](NC(=O)c3ccncc3)[C@@H]2C1 | 5.4 |

C5H4ClNO2

| isomer | enthalpy above the lowest of these (kJ/mol) |
| --- | --- |
| N#C[C@@H]1C[C@@H](Cl)OC1=O | 0.0 |
| N#C[C@@H]1C[C@@H](Cl)C(=O)O1 | 22.4 |
| N#C/C=C/C(=O)OCCl | 60.1 |
| N#CC(=O)/C=C/[C@@H](O)Cl | 111.6 |

C8H9F4N3O2

| isomer | enthalpy above the lowest of these (kJ/mol) |
| --- | --- |
| N[C@@H]1CO[C@](F)(Cc2conc2C(F)(F)F)N1 | 0.0 |
| N[C@@H]1CO[C@@](F)(Cc2conc2C(F)(F)F)N1 | 0.5 |